## Computed reaction thermochemistry (isolated molecules, 298.15 K, ±0.6 kcal/mol)

reaction	reaction enthalpy (kcal/mol)	ΔG (kcal/mol)
COCC(C)O ⇌ C=CCOC + O (water)	15.1	3.8
c1ccc2c(c1)NCN2 + ClCl (chlorine) ⇌ ClC1Nc2ccccc2N1 + Cl (hydrogen chloride)	-40.7	-40.5
O=CC1COc2n[nH]cc2C1 + O (water) ⇌ OC(O)C1COc2n[nH]cc2C1	-8.5	3.6